**Calculated conformers of C(#CN1CCCC[C@@H]2CC[C@H]3OCN[C@@]231)C1CCCCC1 (gas phase, atoms numbered as in the SMILES, hydrogens last, ±0.4 kJ/mol)**

conformer: shape | relative energy (kJ/mol)
1: C1 on C16 equatorial | 0.00
2: C1 on C16 equatorial | 0.27
3: differs in other angles | 25.43